Heats of reaction, calculated (gas phase, 298.15 K, machine-learned potential, ±0.8 kcal/mol)

reaction,heat of reaction (kcal/mol)
C#Cc1ccc2c(C(N)=O)c[nH]c2c1 + C = C#C + Cc1ccc2c(C(N)=O)c[nH]c2c1,8.3